Calculated bond strengths (isolated molecules, 298.15 K, some bonds left out, from a machine-learned potential, ±2 kJ/mol):

CC(=O)CNCC(C)=O:

bond	radicals formed	bond dissociation enthalpy (kJ/mol)
N-H	CC(=O)C[N]CC(C)=O + [H]	405.1
C-H	[CH2]C(=O)CNCC(C)=O + [H]	403.2
C-C	[CH3] + CC(=O)CNC[C]=O	350.4
C-N	[CH2]C(C)=O + CC(=O)C[NH]	321.4
C-H	CC(=O)[CH]NCC(C)=O + [H]	317.8
C-C	C[C]=O + [CH2]NCC(C)=O	315.2

CC(=O)CNCC(N)=O:

bond	radicals formed	bond dissociation enthalpy (kJ/mol)
N-H	CC(=O)CNCC([NH])=O + [H]	477.3
C-N	CC(=O)CNC[C]=O + [NH2]	418.7
N-H	CC(=O)C[N]CC(N)=O + [H]	404.4
C-H	[CH2]C(=O)CNCC(N)=O + [H]	403.4
C-H	CC(=O)CN[CH]C(N)=O + [H]	360.0
C-C	[CH3] + NC(=O)CNC[C]=O	357.0
C-N	CC(=O)C[NH] + [CH2]C(N)=O	340.8
C-C	[CH2]NCC(C)=O + N[C]=O	340.2
C-C	C[C]=O + [CH2]NCC(N)=O	324.2
C-H	CC(=O)[CH]NCC(N)=O + [H]	323.5
C-N	[CH2]C(C)=O + [NH]CC(N)=O	323.3

CC(=O)CNCF:

bond	radicals formed	bond dissociation enthalpy (kJ/mol)
C-F	[CH2]NCC(C)=O + [F]	468.7
N-H	CC(=O)C[N]CF + [H]	423.0
C-H	CC(=O)CN[CH]F + [H]	411.0
C-H	[CH2]C(=O)CNCF + [H]	403.4
C-N	CC(=O)C[NH] + [CH2]F	385.2
C-C	[CH3] + O=[C]CNCF	360.1
C-N	[CH2]C(C)=O + [NH]CF	337.3
C-H	CC(=O)[CH]NCF + [H]	331.8
C-C	C[C]=O + [CH2]NCF	327.1

CC(=O)CNCN(C)C:

bond	radicals formed	bond dissociation enthalpy (kJ/mol)
N-H	CC(=O)C[N]CN(C)C + [H]	408.9
C-H	[CH2]C(=O)CNCN(C)C + [H]	404.6
C-H	CC(=O)CN[CH]N(C)C + [H]	388.9
C-H	[CH2]N(C)CNCC(C)=O + [H]	388.2
C-C	[CH3] + CN(C)CNC[C]=O	354.8
C-N	C[N]CNCC(C)=O + [CH3]	332.8
C-N	[CH2]C(C)=O + CN(C)C[NH]	330.6
C-N	CC(=O)C[NH] + [CH2]N(C)C	327.9
C-C	C[C]=O + [CH2]NCN(C)C	325.0
C-H	CC(=O)[CH]NCN(C)C + [H]	321.2
C-N	[CH2]NCC(C)=O + C[N]C	315.7

CC(=O)CNCO:

bond	radicals formed	bond dissociation enthalpy (kJ/mol)
O-H	CC(=O)CNC[O] + [H]	442.1
N-H	CC(=O)C[N]CO + [H]	406.5
C-H	[CH2]C(=O)CNCO + [H]	403.7
C-H	CC(=O)CN[CH]O + [H]	394.8
C-O	[CH2]NCC(C)=O + [OH]	384.3
C-N	CC(=O)C[NH] + [CH2]O	357.0
C-C	[CH3] + O=[C]CNCO	353.8
C-N	[CH2]C(C)=O + [NH]CO	330.1
C-H	CC(=O)[CH]NCO + [H]	325.0
C-C	C[C]=O + [CH2]NCO	320.4

CC(=O)CNCS:

bond	radicals formed	bond dissociation enthalpy (kJ/mol)
N-H	CC(=O)C[N]CS + [H]	411.2
C-H	[CH2]C(=O)CNCS + [H]	403.6
C-H	CC(=O)CN[CH]S + [H]	379.0
S-H	CC(=O)CNC[S] + [H]	365.6
C-C	[CH3] + O=[C]CNCS	360.2
C-N	[CH2]C(C)=O + [NH]CS	329.7
C-N	CC(=O)C[NH] + [CH2]S	329.7
C-H	CC(=O)[CH]NCS + [H]	326.5
C-C	C[C]=O + [CH2]NCS	321.5
C-S	[CH2]NCC(C)=O + [SH]	288.8

CC(=O)NCNCC=O:

bond	radicals formed	bond dissociation enthalpy (kJ/mol)
N-H	CC(=O)[N]CNCC=O + [H]	459.7
C-H	[CH2]C(=O)NCNCC=O + [H]	419.0
C-N	C[C]=O + [NH]CNCC=O	417.2
N-H	CC(=O)NC[N]CC=O + [H]	416.3
C-H	CC(=O)N[CH]NCC=O + [H]	397.3
C-N	CC([NH])=O + [CH2]NCC=O	387.7
C-H	CC(=O)NCNC[C]=O + [H]	375.6
C-C	[CH3] + O=[C]NCNCC=O	372.2
C-N	[CH2]NC(C)=O + [NH]CC=O	340.6
C-N	CC(=O)NC[NH] + [CH2]C=O	329.4

CC(=O)NCNCCN:

bond	radicals formed	bond dissociation enthalpy (kJ/mol)
N-H	CC(=O)[N]CNCCN + [H]	450.0
N-H	CC(=O)NCNCC[NH] + [H]	418.2
C-H	[CH2]C(=O)NCNCCN + [H]	411.4
C-N	C[C]=O + [NH]CNCCN	408.1
N-H	CC(=O)NC[N]CCN + [H]	401.5
C-H	CC(=O)N[CH]NCCN + [H]	387.0
C-H	CC(=O)NCNC[CH]N + [H]	385.3
C-N	CC([NH])=O + [CH2]NCCN	379.5
C-H	CC(=O)NCN[CH]CN + [H]	375.9
C-C	[CH3] + NCCNCN[C]=O	366.4
C-N	[CH2]CNCNC(C)=O + [NH2]	362.0
C-N	CC(=O)NC[NH] + [CH2]CN	357.7
C-N	[CH2]NC(C)=O + [NH]CCN	332.2